Computed bonds broken and formed (isolated molecules, 298.15 K, bond dissociation enthalpies in kJ/mol, machine-learned potential, ±2 kJ/mol):

NCS(=O)(=O)NCO + hydrogen chloride (Cl) → NCS(=O)(=O)NC(O)Cl + hydrogen ([H][H]): ΔH 65.9 kJ/mol
  broken: C-H in NCS(=O)(=O)NCO 405.0, Cl-H in hydrogen chloride (Cl) 431.1
  formed: C-Cl in NCS(=O)(=O)NC(O)Cl 334.8, H-H in hydrogen ([H][H]) 435.4

NCC(=C=O)C(F)F + chlorine (ClCl) → hydrogen chloride (Cl) + NC(Cl)C(=C=O)C(F)F: ΔH -136.9 kJ/mol
  broken: H-C in NCC(=C=O)C(F)F 365.3, Cl-Cl in chlorine (ClCl) 242.0
  formed: H-Cl in hydrogen chloride (Cl) 431.1, C-Cl in NC(Cl)C(=C=O)C(F)F 313.1

N#CC(O)(CF)CC=O + hydrogen ([H][H]) → CC(O)(C#N)CC=O + hydrogen fluoride (F): ΔH -99.8 kJ/mol
  broken: C-F in N#CC(O)(CF)CC=O 472.1, H-H in hydrogen ([H][H]) 435.4
  formed: C-H in CC(O)(C#N)CC=O 437.0, F-H in hydrogen fluoride (F) 570.3

C=CCOCC=COC + hydrogen ([H][H]) → CC=COC + allyl alcohol (C=CCO): ΔH -69.8 kJ/mol
  broken: C-O in C=CCOCC=COC 298.3, H-H in hydrogen ([H][H]) 435.4
  formed: C-H in CC=COC 361.5, O-H in allyl alcohol (C=CCO) 442.0